Reaction thermochemistry (computed, isolated molecules, 298.15 K, from a machine-learned potential, ±0.7 kcal/mol)

| reaction | type | heat of reaction (kcal/mol) |
| --- | --- | --- |
| CC(CCCO)N(C)C ⇌ CC(CCC=O)N(C)C + [H][H] | loss of hydrogen from the alcohol | 18.2 |
| CC(CCCO)N(C)C + ClCl ⇌ CC(C(Cl)CCO)N(C)C + Cl | chlorination of a saturated carbon | -30.1 |
| CC(CCCO)S(C)(=O)=O + ClCl ⇌ CC(CCC(O)Cl)S(C)(=O)=O + Cl | chlorination of a saturated carbon | -33.2 |
| CC(CCCO)S(C)(=O)=O + ClCl ⇌ CC(Cl)(CCCO)S(C)(=O)=O + Cl | chlorination of a saturated carbon | -27.2 |
| CC(CCCO)[N+](=O)[O-] + ClCl ⇌ CC(Cl)(CCCO)[N+](=O)[O-] + Cl | chlorination of a saturated carbon | -25.1 |
| CC(CCCO)[N+](=O)[O-] + ClCl ⇌ CC(CCC(O)Cl)[N+](=O)[O-] + Cl | chlorination of a saturated carbon | -33.5 |
| CC(CCCc1ccccc1)C(=O)O + O[N+](=O)[O-] ⇌ CC(CCCc1ccccc1[N+](=O)[O-])C(=O)O + O | nitration of the aromatic ring with nitric acid | -29.0 |
| CC(CCCc1ccccc1)C(=O)O + CN ⇌ CNC(=O)C(C)CCCc1ccccc1 + O | condensation of the acid with methylamine | -8.3 |